Calculated dissociation curves (gas phase, molecules kept rigid in the shapes that they have in contact, zero with the same shapes far apart, ±0.1 kcal/mol)

FCC(F)(F)F and Fc1ccccc1, C···C:

distance (Å),energy (kcal/mol)
3.26,-1.9
3.46,-3.3
3.66,-3.7
3.86,-3.5
4.06,-3.1
4.36,-2.4
4.66,-1.9
5.16,-1.2
5.66,-0.7
6.66,-0.3
7.66,-0.2
9.66,-0.1

FC=S and c1cnc[nH]1, H···N:

distance (Å),energy (kcal/mol)
1.82,-2.6
2.02,-5.1
2.22,-5.7
2.42,-5.4
2.62,-4.7
2.92,-3.7
3.22,-2.8
3.72,-1.8
4.22,-1.2
5.22,-0.6
6.22,-0.4
8.22,-0.2

OC[C@@H](Br)CCl and CC#N, Cl···C:

distance (Å),energy (kcal/mol)
3.29,-3.8
3.49,-5.1
3.69,-5.5
3.89,-5.3
4.09,-4.8
4.39,-4.0
4.69,-3.3
5.19,-2.3
5.69,-1.6
6.69,-0.8
7.69,-0.5
9.69,-0.2

CO and C1CCCC1, C···C:

distance (Å),energy (kcal/mol)
3.28,-0.7
3.48,-2.0
3.68,-2.3
3.88,-2.1
4.08,-1.8
4.38,-1.3
4.68,-0.9
5.18,-0.5
5.68,-0.2
6.68,-0.1
7.68,0.0
9.68,0.0

CO/C=C/Br and CC(C)=O, Br···C:

distance (Å),energy (kcal/mol)
3.45,-2.8
3.65,-4.6
3.85,-5.0
4.05,-4.8
4.25,-4.3
4.55,-3.5
4.85,-2.7
5.35,-1.8
5.85,-1.3
6.85,-0.7
7.85,-0.4
9.85,-0.2

C=C(N)[C@@H]1CO1 and CC#N, N···C:

distance (Å),energy (kcal/mol)
2.77,-3.3
2.97,-5.3
3.17,-5.7
3.37,-5.4
3.57,-4.9
3.87,-3.9
4.17,-3.1
4.67,-2.0
5.17,-1.4
6.17,-0.7
7.17,-0.4
9.17,-0.2